Calculated forces (eV/Å, ±0.009) and positions (Å), distorted molecules. Atoms in the order of the SMILES, hydrogens last

**CC(=O)C[C@H]1C=C(B(O)O)C1**

Energy above the relaxed shape: 4.880 eV

22
forces, positions
C -2.079 0.014 0.480 -2.386 2.566 0.864
C -1.564 -5.775 0.499 -2.218 1.114 0.609
O 1.505 3.545 0.938 -3.006 0.297 0.032
C 0.644 1.163 1.804 -1.007 0.343 1.246
C -1.634 -4.545 -0.825 0.179 0.625 0.273
C -0.937 -4.086 -7.771 1.389 -0.142 0.605
C -0.659 5.673 7.108 1.352 -1.013 -0.712
B -11.631 2.773 -6.152 2.266 -2.099 -1.190
O 0.985 -0.189 -1.171 1.678 -2.728 -2.297
O 12.443 -1.972 9.723 3.287 -2.572 -0.844
C 0.394 -2.310 0.223 0.070 -0.241 -1.073
H 0.032 -0.521 -1.781 -2.599 2.751 1.986
H 0.207 0.938 -0.588 -1.402 2.973 0.735
H 1.865 -0.073 1.152 -3.269 2.921 0.201
H -1.067 -1.513 -1.637 -0.642 0.935 2.226
H 0.638 3.657 -1.110 -1.230 -0.867 1.516
H 0.241 2.868 -0.098 0.301 1.600 -0.005
H 2.442 0.389 3.145 2.128 -0.167 1.271
H -0.995 0.169 0.471 2.385 -3.213 -2.777
H -0.530 -2.208 -4.438 3.529 -2.089 0.169
H -0.078 1.053 0.408 -0.725 -1.019 -1.169
H -0.220 0.950 -0.379 0.186 0.182 -2.050

**COC(=O)/C=C\C=N/C=O**

Energy above the relaxed shape: 1.154 eV

17
forces, positions
C 5.880 -1.408 -3.041 2.694 0.575 2.318
O 1.999 0.878 1.632 2.207 0.754 0.971
C -0.559 0.693 -5.862 1.050 0.217 0.837
O -2.061 -1.782 3.040 0.430 -0.334 1.650
C -3.282 -2.055 4.413 0.652 0.384 -0.667
C 0.514 -0.754 1.397 -0.583 0.057 -1.101
C -0.179 0.027 0.280 -1.677 -0.646 -0.385
N 1.084 -0.035 1.194 -2.786 -1.016 -0.958
C 0.926 3.057 -0.413 -3.129 -0.778 -2.276
O -0.077 -2.660 0.550 -3.304 0.380 -2.707
H -0.367 1.343 -0.090 2.878 -0.522 2.511
H -1.778 -1.322 0.116 3.719 1.143 2.287
H -2.871 1.661 2.787 2.165 1.029 3.020
H 2.464 1.888 -2.311 1.265 0.948 -1.210
H -0.621 0.499 -2.162 -0.778 0.301 -2.081
H -0.673 -0.035 -1.389 -1.482 -0.817 0.713
H -0.398 0.006 -0.145 -3.161 -1.685 -2.883

**N#C[C@H]1CC[C@@H]1S**

Energy above the relaxed shape: 3.332 eV

14
forces, positions
N -2.082 -2.832 2.849 -1.721 -1.487 2.172
C 0.936 2.530 -1.747 -1.127 -0.896 1.425
C -0.711 2.741 -0.874 -0.551 0.101 0.598
C -6.290 12.384 -5.546 0.961 0.416 0.817
C -1.426 -4.177 0.987 1.262 0.576 -0.692
C 5.937 -2.967 0.059 -0.187 -0.344 -0.756
S -2.339 -0.163 -2.757 -1.121 -0.218 -2.117
H 2.278 -2.526 1.064 -1.333 1.080 0.423
H 0.808 -3.226 -0.200 0.905 1.606 1.212
H 5.605 -6.591 6.804 1.392 -0.104 1.411
H -0.263 3.286 -0.859 0.856 1.434 -1.041
H -1.211 -0.076 0.451 2.229 0.284 -1.172
H -1.387 1.165 -0.102 0.353 -1.368 -0.671
H 0.144 0.454 -0.131 -1.841 -1.360 -1.952

**C#C/C=C/OCC(=C)C#C**

Energy above the relaxed shape: 0.875 eV

18
forces, positions
C -0.002 -0.007 -0.004 0.311 4.196 2.390
C 0.007 -0.008 -0.007 0.193 3.140 1.817
C -0.021 0.003 0.013 0.034 1.889 1.157
C 0.009 -0.003 0.000 0.908 1.500 0.215
O -0.007 0.022 0.018 0.889 0.353 -0.490
C 0.140 0.255 0.052 -0.171 -0.536 -0.205
C 3.375 3.482 -0.514 -0.047 -1.760 -1.068
C 0.578 0.171 -0.349 0.931 -1.942 -1.959
C -10.173 -9.247 2.321 -0.987 -2.652 -0.876
C 6.103 5.404 -1.479 -1.971 -3.510 -0.630
H -0.001 0.008 0.006 0.420 5.126 2.890
H 0.013 0.009 -0.005 -0.809 1.277 1.442
H 0.010 0.016 -0.002 1.749 2.116 -0.065
H 0.012 -0.018 -0.015 -1.132 -0.047 -0.393
H 0.008 -0.011 -0.022 -0.144 -0.826 0.851
H 0.016 -0.011 -0.019 1.693 -1.191 -2.098
H -0.018 0.002 0.011 0.970 -2.844 -2.550
H -0.047 -0.068 -0.005 -2.747 -4.210 -0.448

**O=C1[C@H](c2ccco2)CC[C@H]1[C@H]1CO1**

Energy above the relaxed shape: 0.458 eV

26
forces, positions
O 0.031 -0.025 -0.015 1.662 -0.439 -1.148
C -0.027 0.016 0.006 0.741 0.055 -0.555
C 0.089 -0.058 0.106 0.044 -0.532 0.680
C -1.450 1.893 -2.080 -0.094 -2.002 0.635
C 4.971 -0.049 6.678 0.340 -3.026 1.300
C -1.108 -1.483 -1.371 -0.092 -4.229 0.808
C -0.409 -0.069 -0.540 -0.852 -3.856 -0.248
O -0.544 -0.095 -0.734 -0.870 -2.501 -0.372
C -0.038 -0.029 0.030 -1.255 0.275 0.767
C 0.027 -0.011 -0.024 -0.865 1.667 0.261
C 0.000 0.007 0.022 0.073 1.385 -0.913
C -0.025 -0.013 -0.008 1.105 2.431 -1.228
C -0.021 0.026 0.001 0.894 3.846 -0.939
O 0.016 -0.010 0.020 1.739 3.047 -0.105
H 0.003 0.008 0.006 0.690 -0.277 1.526
H -1.604 -0.260 -2.126 1.050 -2.910 2.240
H 0.079 0.134 0.086 0.092 -5.237 1.134
H -0.024 0.030 -0.033 -1.421 -4.400 -0.978
H 0.004 -0.001 -0.003 -1.998 -0.174 0.106
H 0.007 0.001 -0.009 -1.667 0.289 1.774
H -0.006 0.006 0.000 -0.313 2.204 1.034
H -0.001 -0.006 0.003 -1.729 2.263 -0.023
H 0.002 0.000 -0.001 -0.506 1.190 -1.822
H 0.011 -0.004 -0.005 1.793 2.162 -2.021
H 0.022 -0.006 -0.012 -0.033 4.160 -0.474
H -0.006 -0.003 0.003 1.411 4.595 -1.524

**O=C(CCc1ccccc1)NO**

Energy above the relaxed shape: 0.418 eV

23
forces, positions
O 1.946 5.509 -1.262 -2.604 -1.561 0.643
C -1.613 -4.205 1.415 -2.170 -0.333 0.305
C -0.112 -0.297 0.149 -1.861 0.091 -1.104
C 0.049 -0.033 -0.031 -0.606 -0.635 -1.610
C 0.001 0.001 0.007 0.604 -0.262 -0.797
C -0.043 0.019 -0.053 1.353 0.870 -1.119
C 0.031 -0.012 0.038 2.425 1.265 -0.327
C 0.006 0.005 0.002 2.760 0.530 0.806
C -0.004 0.030 -0.021 2.023 -0.602 1.135
C -0.021 -0.035 0.018 0.953 -0.995 0.337
N -0.168 -1.129 -0.171 -1.996 0.617 1.263
O 0.025 0.233 -0.042 -2.068 0.141 2.573
H -0.012 -0.012 0.054 -1.716 1.172 -1.151
H -0.003 -0.001 -0.013 -2.720 -0.168 -1.720
H -0.010 0.008 0.017 -0.449 -0.373 -2.657
H -0.010 0.012 0.010 -0.781 -1.709 -1.558
H 0.003 -0.013 0.021 1.098 1.443 -2.003
H 0.006 0.015 -0.005 2.999 2.140 -0.595
H -0.007 -0.004 -0.008 3.592 0.836 1.424
H 0.008 -0.018 0.012 2.277 -1.177 2.014
H 0.000 0.019 -0.009 0.377 -1.875 0.600
H -0.007 0.063 -0.046 -1.232 1.267 1.157
H -0.066 -0.155 -0.085 -2.301 -0.794 2.416